Bonds broken and formed, calculated (gas phase, 298.15 K, bond dissociation enthalpies in kJ/mol, machine-learned potential, ±3 kJ/mol):

CN(C)N1CCN(Cc2ccccc2)CC1 + O → Oc1ccccc1 + CN1CCN(N(C)C)CC1
Broken: C-C in CN(C)N1CCN(Cc2ccccc2)CC1 400.2, O-H in O 496.4
Formed: C-O in Oc1ccccc1 465.9, C-H in CN1CCN(N(C)C)CC1 388.8
ΔH = 896.6 - 854.7 = 41.9 kJ/mol